## Reaction enthalpies from bond strengths (computed, isolated molecules, 298.15 K, bond dissociation enthalpies in kJ/mol, machine-learned potential, ±2 kJ/mol)

NC(=O)CN=CBr + chloromethane, CCl → methane, C + NC(=O)C(Cl)N=CBr: ΔH -1.5 kJ/mol
  broken: H-C in NC(=O)CN=CBr 354.7, C-Cl in chloromethane, CCl 349.7
  formed: H-C in methane, C 438.0, C-Cl in NC(=O)C(Cl)N=CBr 267.9

NC(=O)CN=CC(=O)O + methane, C → methylamine, CN + O=CCN=CC(=O)O: ΔH 132.8 kJ/mol
  broken: N-C in NC(=O)CN=CC(=O)O 423.7, C-H in methane, C 438.0
  formed: N-C in methylamine, CN 352.4, C-H in O=CCN=CC(=O)O 376.5